**Bonds broken and formed, computed (gas phase, 298.15 K, bond dissociation enthalpies in kJ/mol, ±2 kJ/mol)**

CC(=O)C(C)(C)CCN + hydrogen, [H][H] -> methane, C + CC(C)(C=O)CCN; broken C-C in CC(=O)C(C)(C)CCN 351.5, H-H in hydrogen, [H][H] 435.4; formed C-H in methane, C 438.0, C-H in CC(C)(C=O)CCN 371.5; ΔH 786.9 - 809.5 = -22.6 kJ/mol